Vibrations (calculated, gas phase, harmonic):

C[C@H](F)C#N, C3H4FN:

Vibrational wavenumbers, cm⁻¹: 183, 221, 267, 391, 551, 578, 816, 942, 1081, 1136, 1161, 1361, 1377, 1421, 1493, 1505, 2299, 3063, 3089, 3150, 3161
Zero-point energy: 175 kJ/mol
Entropy at 298.15 K (vibrations below 60 cm^-1 counted as 60): 304.5 J/(mol K)
Rotational constants (GHz): 8.876, 4.017, 2.989

CO[C@](O)(C=O)Cc1ccc([N+](=O)[O-])cc1, C10H11NO5:

Vibrational wavenumbers, cm⁻¹: 25, 41, 48, 61, 81, 100, 132, 185, 200, 238, 273, 298, 318, 333, 389, 404, 418, 439, 479, 498, 529, 597, 641, 650, 683, 720, 775, 815, 838, 848, 871, 876, 913, 962, 983, 994, 1037, 1044, 1087, 1115, 1131, 1134, 1185, 1199, 1221, 1228, 1235, 1284, 1329, 1337, 1351, 1380, 1387, 1440, 1451, 1479, 1481, 1501, 1525, 1536, 1584, 1651, 1657, 1777, 2988, 3023, 3056, 3110, 3112, 3162, 3197, 3200, 3235, 3236, 3710
Zero-point energy: 541 kJ/mol
Entropy at 298.15 K (vibrations below 60 cm^-1 counted as 60): 520.9 J/(mol K)
Rotational constants (GHz): 1.448, 0.235, 0.225

C[Si](C)(C)[C@H](O)/C=C/C(=O)S, C7H14O2SSi:

Vibrational wavenumbers, cm⁻¹: 28, 33, 58, 113, 129, 140, 147, 153, 160, 167, 198, 209, 226, 248, 291, 316, 339, 364, 387, 461, 588, 625, 649, 683, 685, 706, 713, 766, 773, 838, 853, 869, 872, 884, 886, 945, 1009, 1086, 1116, 1146, 1281, 1288, 1290, 1297, 1302, 1324, 1375, 1455, 1461, 1462, 1467, 1471, 1478, 1672, 1740, 2714, 2975, 3028, 3031, 3031, 3109, 3112, 3113, 3115, 3121, 3124, 3157, 3188, 3797
Zero-point energy: 513 kJ/mol
Entropy at 298.15 K (vibrations below 60 cm^-1 counted as 60): 525.2 J/(mol K)
Rotational constants (GHz): 1.567, 0.356, 0.337

N#Cc1cnsc1NC(=O)N[C@]1(C(=O)OCO)CCOCO1, C11H12N4O6S:

Vibrational wavenumbers, cm⁻¹: 25, 28, 37, 46, 60, 90, 103, 107, 129, 145, 154, 165, 172, 192, 272, 291, 294, 336, 344, 361, 366, 420, 453, 484, 487, 504, 510, 526, 534, 538, 557, 602, 622, 649, 672, 678, 716, 734, 769, 788, 790, 819, 826, 885, 907, 923, 958, 969, 998, 1020, 1036, 1067, 1073, 1114, 1121, 1148, 1165, 1211, 1224, 1245, 1249, 1281, 1288, 1307, 1310, 1339, 1352, 1377, 1382, 1404, 1422, 1441, 1457, 1475, 1478, 1488, 1511, 1523, 1533, 1536, 1608, 1764, 1800, 2269, 3000, 3063, 3065, 3083, 3122, 3132, 3172, 3186, 3210, 3503, 3612, 3809
Zero-point energy: 658 kJ/mol
Entropy at 298.15 K (vibrations below 60 cm^-1 counted as 60): 615.5 J/(mol K)
Rotational constants (GHz): 0.495, 0.157, 0.130